Bond strengths (computed, isolated molecules, 298.15 K, some bonds left out, machine-learned potential, ±1.9 kJ/mol):

**OC(Cl)CF**

bond: radicals formed, bond dissociation enthalpy (kJ/mol)
C-O: [OH] + FC[CH]Cl, 401
C-Cl: O[CH]CF + [Cl], 342
C-C: O[CH]Cl + [CH2]F, 369
C-F: [CH2]C(O)Cl + [F], 465
O-H: [O]C(Cl)CF + [H], 448
C-H: O[C](Cl)CF + [H], 402
C-H: OC(Cl)[CH]F + [H], 419

**CC(C)COC(=O)C(N)C=O**

C-C: [CH3] + C[CH]COC(=O)C(N)C=O, 374
C-C: C[CH]C + [CH2]OC(=O)C(N)C=O, 374
C-O: CC(C)C[O] + NC([C]=O)C=O, 421
C-C: CC(C)CO[C]=O + N[CH]C=O, 280
C-N: CC(C)COC(=O)[CH]C=O + [NH2], 326
C-C: CC(C)COC(=O)[CH]N + [CH]=O, 266
C-H: [CH2]C(C)COC(=O)C(N)C=O + [H], 427
C-H: C[C](C)COC(=O)C(N)C=O + [H], 407
C-H: CC(C)[CH]OC(=O)C(N)C=O + [H], 414
C-H: CC(C)COC(=O)[C](N)C=O + [H], 291
N-H: CC(C)COC(=O)C([NH])C=O + [H], 436
C-H: CC(C)COC(=O)C(N)[C]=O + [H], 380